Computed enthalpies of isomers (gas phase, 298.15 K):

**C12H18N2OS2 (±0.3 kcal/mol)**

| isomer | relative enthalpy (kcal/mol) |
| --- | --- |
| c1cc(CCCN2CSC[C@@H]3SCC[C@@H]32)on1 | 0.0 |
| c1cc(CCCN2CSC[C@@H]3SCC[C@H]32)on1 | 0.0 |

**C14H13ClN4O3 (±0.9 kcal/mol)**

| isomer | relative enthalpy (kcal/mol) |
| --- | --- |
| NCc1ccc(C(=O)N/C=C\c2nccn2C(=O)O)c(Cl)c1 | 0.0 |
| C=Cn1cnc(O[C@@H](NC)C(=O)c2ccc(C=O)nc2)c1Cl | 63.8 |

**C7H11NO3 (±0.2 kcal/mol)**

| isomer | relative enthalpy (kcal/mol) |
| --- | --- |
| CCC/C=C\C(=O)C[N+](=O)[O-] | 2.1 |
| CCC/C=C/C(=O)C[N+](=O)[O-] | 0.0 |